# Length of the C-C bond by substituent (computed, gas phase)

{"substituent": "methylsulfonyl", "molecule": "CS(=O)(=O)COC(=O)c1cccc(C#N)c1", "length_of_the_c_c_bond_angstrom": 1.484}
{"substituent": "cyano", "molecule": "N#CCOC(=O)c1cccc(C#N)c1", "length_of_the_c_c_bond_angstrom": 1.484}
{"substituent": "chloro", "molecule": "N#Cc1cccc(C(=O)OCCl)c1", "length_of_the_c_c_bond_angstrom": 1.485}
{"substituent": "carboxy", "molecule": "N#Cc1cccc(C(=O)OCC(=O)O)c1", "length_of_the_c_c_bond_angstrom": 1.485}
{"substituent": "acetyl", "molecule": "CC(=O)COC(=O)c1cccc(C#N)c1", "length_of_the_c_c_bond_angstrom": 1.486}
{"substituent": "acetamido", "molecule": "CC(=O)NCOC(=O)c1cccc(C#N)c1", "length_of_the_c_c_bond_angstrom": 1.487}
{"substituent": "vinyl", "molecule": "C=CCOC(=O)c1cccc(C#N)c1", "length_of_the_c_c_bond_angstrom": 1.490}
{"substituent": "amino", "molecule": "N#Cc1cccc(C(=O)OCN)c1", "length_of_the_c_c_bond_angstrom": 1.491}